Acidities (computed, isolated molecules, 298.15 K, ±2 kJ/mol)

NCS(=O)(=O)NCS

{"ion_formed": "NCS(=O)(=O)NC[S-]", "atom": "S", "deprotonation_enthalpy_kj_per_mol": 1378}
{"ion_formed": "NCS(=O)(=O)[N-]CS", "atom": "N", "deprotonation_enthalpy_kj_per_mol": 1413}
{"ion_formed": "N[CH-]S(=O)(=O)NCS", "atom": "C", "deprotonation_enthalpy_kj_per_mol": 1532}

CSC=CC(C=O)c1ccc(C#N)cc1

{"ion_formed": "CSC=C[C-](C=O)c1ccc(C#N)cc1", "atom": "C", "deprotonation_enthalpy_kj_per_mol": 1362}

C=Cc1ccc(S(C)(=O)=O)nn1

{"ion_formed": "C=Cc1ccc(S([CH2-])(=O)=O)nn1", "atom": "C", "deprotonation_enthalpy_kj_per_mol": 1499}